Calculated positions (Å) and forces (kJ/mol/Å, ±0.9), a distorted molecule. Atoms in the order of the SMILES, hydrogens last

SC1=C[C@@H]1c1cccs1

Energy above the relaxed shape: 22.1 kJ/mol

atom x y z Fx Fy Fz
S1 -1.523 -2.636 -1.524 113.4 -69.3 -51.3
C2 -0.410 -1.341 -1.754 113.3 121.8 -15.0
C3 0.785 -0.873 -2.089 -176.3 -16.3 58.3
C4 -0.164 0.151 -1.470 25.2 -93.2 3.6
C5 0.044 0.584 -0.053 5.8 -98.2 21.2
C6 0.571 -0.163 1.004 -52.4 269.0 27.1
C7 0.627 0.619 2.235 -155.5 109.8 -271.9
C8 0.050 1.887 2.055 70.0 -140.3 8.9
S9 -0.495 2.132 0.439 35.3 -5.0 54.2
H10 -2.506 -1.932 -1.061 -81.5 77.9 40.4
H11 1.789 -1.018 -2.428 11.3 -9.2 -5.0
H12 -0.644 0.884 -2.120 6.5 -10.1 12.8
H13 0.924 -1.143 0.884 39.5 -106.3 -7.8
H14 0.984 0.259 3.144 53.4 -40.1 122.6
H15 -0.037 2.662 2.794 -8.1 9.5 1.8

Bond to hydrogen, length, relaxed length, force on H away from its neighbour:
S1–H10 1.295 1.337 118.7
C3–H11 1.070 1.073 13.4
C4–H12 1.091 1.087 -17.3
C6–H13 1.049 1.079 113.5
C7–H14 1.041 1.079 139.3
C8–H15 1.074 1.076 8.7